**Reaction energies, calculated (isolated molecules, 298.15 K, ±3 kJ/mol)**

reaction	heat of reaction (kJ/mol)
C=CC(CN)CC(C=C)[N+](=O)[O-] + bromine (BrBr) ⇌ C=CC(CN)CC(C(Br)CBr)[N+](=O)[O-]	-108
C=CC(CN)CC(C=C)[N+](=O)[O-] + methane (C) ⇌ C=CC(C)CN + C=CC(C)[N+](=O)[O-]	10
C=CC(CN)CC(C=C)[N+](=O)[O-] + hydrogen ([H][H]) ⇌ C=CC(CC(CC)CN)[N+](=O)[O-]	-121
C=CC(CN)CC(C=C)[N+](=O)[O-] + hydrogen bromide (Br) ⇌ C=CC(CC(CN)CCBr)[N+](=O)[O-]	-67
C=CC(CN)CC(C=C)[N+](=O)[O-] + methane (C) ⇌ C=CC(CC)[N+](=O)[O-] + C=CCCN	14
C=CC(CN)CC(C=C)[N+](=O)[O-] + chlorine (ClCl) ⇌ C=CC(CN)C(Cl)C(C=C)[N+](=O)[O-] + hydrogen chloride (Cl)	-116
C=CC(CN)CC(C=C)[N+](=O)[O-] + water (O) ⇌ C=CC(CN)CC(CCO)[N+](=O)[O-]	-38
C=CC(CN)CC(C=C)[N+](=O)[O-] + hydrogen ([H][H]) ⇌ C=CC(CN)CC(CC)[N+](=O)[O-]	-135
C=CC(CN)CC(C=C)c1ccncc1 + hydrogen ([H][H]) ⇌ C=CC(CN)CC(CC)c1ccncc1	-127
C=CC(CN)CC(C=C)c1ccncc1 + chlorine (ClCl) ⇌ C=CC(CC(Cl)(C=C)CN)c1ccncc1 + hydrogen chloride (Cl)	-125
C=CC(CN)CC(C=C)c1ccncc1 + nitric acid (O[N+](=O)[O-]) ⇌ C=CC(CN)CC(C=C)c1ccncc1[N+](=O)[O-] + water (O)	-106
C=CC(CN)CC(C=C)c1ccncc1 + bromine (BrBr) ⇌ C=CC(CN)CC(c1ccncc1)C(Br)CBr	-120
C=CC(CN)CC(C=C)c1ccncc1 + methane (C) ⇌ C=CC(CC)c1ccncc1 + C=CCCN	21
C=CC(CN)CC(C=C)c1ccncc1 + 1,3-butadiene (C=CC=C) ⇌ C=CC(CC(CN)C1CC=CCC1)c1ccncc1	-153
C=CC(CN)CC(C=C)c1ccncc1 + methane (C) ⇌ ethylene (C=C) + C=CC(CC(C)CN)c1ccncc1	26
C=CC(CN)CC(C=C)c1ccncc1 + hydrogen bromide (Br) ⇌ C=CC(CN)CC(c1ccncc1)C(C)Br	-81
C=CC(CO)CC(C=C)C1CO1 + chlorine (ClCl) ⇌ C=CC(CC(Cl)(C=C)CO)C1CO1 + hydrogen chloride (Cl)	-126
C=CC(CO)CC(C=C)C1CO1 + 1,3-butadiene (C=CC=C) ⇌ C=CC(CC(CO)C1CC=CCC1)C1CO1	-151
C=CC(CO)CC(C=C)C1CO1 + hydrogen ([H][H]) ⇌ C=CC(CC(CC)CO)C1CO1	-118
C=CC(CO)CC(C=C)C1CO1 + bromine (BrBr) ⇌ C=CC(CO)CC(C(Br)CBr)C1CO1	-113
C=CC(CO)CC(C=C)C1CO1 + water (O) ⇌ C=CC(CO)CC(C(C)O)C1CO1	-47
C=CC(CO)CC(C=C)C1CO1 + hydrogen chloride (Cl) ⇌ C=CC(CO)CC(CCCl)C1CO1	-65
C=CC(CO)CC(C=C)C1CO1 + bromine (BrBr) ⇌ C=CC(CC(CO)C(Br)CBr)C1CO1	-110
C=CC(CO)CC(C=C)C1CO1 + 1,3-butadiene (C=CC=C) ⇌ C=CC(CO)CC(C1CC=CCC1)C1CO1	-159
C=CC(CO)CC(C=C)CC(C)=O + chlorine (ClCl) ⇌ C=CC(CC(C)=O)CC(Cl)(C=C)CO + hydrogen chloride (Cl)	-129
C=CC(CO)CC(C=C)CC(C)=O ⇌ C=CC(C=O)CC(C=C)CC(C)=O + hydrogen ([H][H])	69
C=CC(CO)CC(C=C)CC(C)=O + water (O) ⇌ C=CC(CO)CC(CC(C)=O)C(C)O	-48
C=CC(CO)CC(C=C)CC(C)=O + hydrogen chloride (Cl) ⇌ C=CC(CC(C)=O)CC(CO)C(C)Cl	-66
C=CC(CO)CC(C=C)CC(C)=O + methane (C) ⇌ C=CCCC(C=C)CC(C)=O + ethanol (CCO)	18
C=CC(CO)CC(C=C)CC(C)=O + hydroxylamine (NO) ⇌ C=CC(CO)CC(C=C)CC(C)=NO + water (O)	-45
C=CC(CO)CC(C=C)CC(C)=O + water (O) ⇌ C=CC(CO)CC(C=C)CC(C)(O)O	-13
C=CC(CO)CC(C=C)CC(C)=O + hydrogen bromide (Br) ⇌ C=CC(CO)CC(CCBr)CC(C)=O	-64